# Calculated enthalpies of isomers (isolated molecules, 298.15 K)

## C10H13NO3 (±3 kJ/mol)

isomer	enthalpy above the lowest of these (kJ/mol)
NCCOC(=O)c1cccc(CO)c1	0.0
CC(=O)CN(C)C(=O)Cc1ccco1	53.3
N=C(CCO)OCOc1ccccc1	70.6

## C9H15NO4S (±1 kJ/mol)

isomer	enthalpy above the lowest of these (kJ/mol)
C=C[C@@H](NC(C)=O)OC/C=C/S(C)(=O)=O	0.0
C=C[C@@H](NC(C)=O)OC/C=C\S(C)(=O)=O	10.0

## C15H21N3O2 (±1.3 kJ/mol)

isomer	enthalpy above the lowest of these (kJ/mol)
OCc1nc(C#C[C@@H]2C[C@@H]3CCCCC[C@H]3CO2)n[nH]1	0.0
OCc1nc(C#C[C@@H]2C[C@@H]3CCCCC[C@@H]3CO2)n[nH]1	4.4
OCc1nc(C#C[C@@H]2C[C@H]3CCCCC[C@@H]3CO2)n[nH]1	10.7
OCc1nc(C#C[C@@H]2C[C@H]3CCCCC[C@H]3CO2)n[nH]1	15.8

## C7H12N2O3 (±0.9 kJ/mol)

isomer	enthalpy above the lowest of these (kJ/mol)
O=C(C/C=N\O)N[C@@H]1CCOC1	0.0
O=C(C/C=N/O)N[C@@H]1CCOC1	4.2

## C9H9ClO (±0.9 kJ/mol)

isomer	enthalpy above the lowest of these (kJ/mol)
OC/C=C/c1ccc(Cl)cc1	0.0
OC/C=C\c1ccc(Cl)cc1	9.6

## C11H19Cl2N6O2PS (±1.4 kJ/mol)

isomer	enthalpy above the lowest of these (kJ/mol)
CC/C(=N/c1cnon1)[C@@]1(P(C)C)S[C@@](Cl)(NN)O[C@@H](N)[C@H]1Cl	0.0
CC/C(=N/c1cnon1)[C@@]1(P(C)C)S[C@](Cl)(NN)O[C@H](N)[C@@H]1Cl	2.3
CC/C(=N/c1cnon1)[C@@]1(P(C)C)S[C@](Cl)(NN)O[C@@H](N)[C@@H]1Cl	10.8

## C14H15N5O2 (±1.3 kJ/mol)

isomer	enthalpy above the lowest of these (kJ/mol)
C[C@@H](c1ccnnc1)[C@H]1COCC[C@H]1C#Cc1nnon1	0.0
C[C@@H](c1ccnnc1)[C@@H]1COCC[C@@H]1C#Cc1nnon1	4.2
C[C@@H](c1ccnnc1)[C@H]1COCC[C@@H]1C#Cc1nnon1	6.3
C[C@@H](c1ccnnc1)[C@@H]1COCC[C@H]1C#Cc1nnon1	9.7

## C14H16O2 (±1.1 kJ/mol)

isomer	enthalpy above the lowest of these (kJ/mol)
O=C[C@@H](/C=C\Oc1ccccc1)C1CCC1	0.0
O=C[C@@H](/C=C/Oc1ccccc1)C1CCC1	5.4